Distorted molecules, calculated positions (Å) and forces (eV/Å, ±0.009). Atoms in the order of the SMILES, hydrogens last

CC[C@@H](Br)S(C)(=O)=O:

Energy above the relaxed shape: 0.159 eV

C1: at (1.787, -0.906, 1.736); force (-0.081, -0.002, 0.064)
C2: at (0.691, 0.049, 1.288); force (-1.765, 0.036, 1.543)
C3: at (0.125, -0.313, -0.075); force (-0.074, -0.017, 0.097)
Br4: at (-0.834, -1.998, -0.034); force (0.007, -0.001, -0.011)
S5: at (-0.956, 1.013, -0.634); force (-0.001, 0.014, 0.042)
C6: at (-1.596, 0.460, -2.182); force (0.019, -0.004, -0.039)
O7: at (-0.079, 2.120, -0.888); force (0.003, -0.010, -0.003)
O8: at (-2.038, 1.148, 0.292); force (-0.013, 0.005, -0.016)
H9: at (1.412, -1.924, 1.827); force (0.006, 0.009, 0.004)
H10: at (2.615, -0.908, 1.027); force (-0.005, 0.010, -0.022)
H11: at (2.175, -0.598, 2.704); force (0.003, -0.004, -0.002)
H12: at (-0.210, 0.078, 2.077); force (1.971, -0.047, -1.755)
H13: at (1.088, 1.063, 1.206); force (-0.068, 0.005, 0.063)
H14: at (0.903, -0.419, -0.828); force (0.018, 0.003, 0.006)
H15: at (-0.769, 0.196, -2.836); force (-0.025, 0.006, 0.018)
H16: at (-2.268, -0.376, -2.025); force (0.003, 0.001, -0.002)
H17: at (-2.131, 1.319, -2.582); force (0.000, -0.005, 0.008)

N#C[C@@H]1CC[C@H](C2CC2)C1:

Energy above the relaxed shape: 8.083 eV

N1: at (-2.338, 0.037, 2.410); force (1.513, -3.354, -1.135)
C2: at (-1.774, -0.893, 1.904); force (-2.195, 6.207, 2.590)
C3: at (-1.006, -1.620, 0.986); force (1.208, -2.165, 0.655)
C4: at (0.531, -1.843, 1.428); force (-2.761, 6.644, 3.874)
C5: at (1.230, -0.315, 0.938); force (-8.720, 0.070, 0.080)
C6: at (0.452, -0.182, -0.442); force (-6.284, 4.635, 7.369)
C7: at (-0.039, 1.379, -0.503); force (4.734, -5.596, -4.477)
C8: at (0.949, 2.253, -1.139); force (-8.484, 9.593, 8.847)
C9: at (-0.119, 1.848, -1.936); force (-7.212, 0.768, -2.955)
C10: at (-1.010, -1.070, -0.400); force (17.308, -6.505, 4.655)
H11: at (-1.614, -2.508, 0.994); force (0.447, -1.402, -0.350)
H12: at (0.716, -1.907, 2.566); force (-0.778, -0.096, -1.716)
H13: at (0.851, -2.686, 1.016); force (1.992, -3.149, -2.335)
H14: at (2.153, -0.618, 0.953); force (5.547, -0.399, -0.317)
H15: at (0.871, 0.747, 1.550); force (1.416, -3.733, -0.978)
H16: at (1.000, -0.336, -1.202); force (3.661, -1.499, -5.677)
H17: at (-0.763, 1.632, 0.117); force (-2.757, 1.487, 2.900)
H18: at (1.670, 2.012, -1.570); force (12.157, -4.166, -5.013)
H19: at (0.988, 3.412, -0.650); force (-0.001, -3.146, -1.806)
H20: at (0.030, 1.126, -2.821); force (-0.197, 1.266, 1.632)
H21: at (-1.107, 2.584, -2.056); force (2.821, -1.910, -0.175)
H22: at (-1.724, -0.728, -0.756); force (-11.649, 5.917, -5.811)
H23: at (-0.504, -1.910, -0.981); force (-1.762, 0.531, 0.143)